**Heats of reaction (calculated, isolated molecules, 298.15 K, machine-learned potential, ±3 kJ/mol)**

reaction,type,ΔH (kJ/mol),ΔG (kJ/mol)
O=C(O)CCBCc1ccccc1 + CN (methylamine) ⇌ CNC(=O)CCBCc1ccccc1 + O (water),condensation of the acid with methylamine,-22.7,-20.2
O=C(O)CCBCc1ccccc1 + ClCl (chlorine) ⇌ O=C(O)C(Cl)CBCc1ccccc1 + Cl (hydrogen chloride),chlorination of a saturated carbon,-108.0,-106.6
CC(C)C=CCCO + Br (hydrogen bromide) ⇌ CC(C)C(Br)CCCO,addition of hydrogen bromide to the C=C bond,-69.4,-23.6
CC(C)C=CCCO ⇌ CC(C)C=CCC=O + [H][H] (hydrogen),loss of hydrogen from the alcohol,77.0,38.4
CCOc1ccccn1 + ClCl (chlorine) ⇌ CCOc1cc(Cl)ccn1 + Cl (hydrogen chloride),chlorination of the aromatic ring,-122.8,-120.8
CCOc1ccccn1 + O[N+](=O)[O-] (nitric acid) ⇌ CCOc1cccc([N+](=O)[O-])n1 + O (water),nitration of the aromatic ring with nitric acid,-123.5,-118.0
NC(=O)C1CCN(c2ccccc2)CC1 + C (methane) ⇌ CC1CCN(c2ccccc2)CC1 + NC=O (formamide),exchange of groups with methane,26.6,16.2
NC(=O)C1CCN(c2ccccc2)CC1 + O (water) ⇌ N (ammonia) + O=C(O)C1CCN(c2ccccc2)CC1,hydrolysis of the C(=O)-N bond,-2.2,-2.0
c1ncc2snnc2n1 + O[N+](=O)[O-] (nitric acid) ⇌ O=[N+]([O-])c1ncnc2nnsc12 + O (water),nitration of the aromatic ring with nitric acid,-108.0,-102.1
c1ncc2snnc2n1 + ClCl (chlorine) ⇌ Clc1ncc2snnc2n1 + Cl (hydrogen chloride),chlorination of the aromatic ring,-118.4,-116.3